Bond dissociation enthalpies of NC1CC(Br)OC1=O, computed (isolated molecules, 298.15 K, machine-learned potential, ±0.02 eV)

bond,radicals formed,bond dissociation enthalpy (eV)
C-Br,NC1C[CH]OC1=O + [Br],2.978
C-H,N[C]1CC(Br)OC1=O + [H],3.498
C-N,[NH2] + O=C1[CH]CC(Br)O1,3.550
C-H,NC1C[C](Br)OC1=O + [H],4.262
C-H,NC1[CH]C(Br)OC1=O + [H],4.273
N-H,[NH]C1CC(Br)OC1=O + [H],4.379